# Conformers (calculated, isolated molecules, atoms numbered as in the SMILES, hydrogens last, machine-learned potential, ±0.4 kJ/mol)

## OCC[C@@H](Cl)CCCc1ccccc1

| conformer | shape | ΔE (kJ/mol) |
| --- | --- | --- |
| 1 | H15-O1-C2-C3 -84°; O1-C2-C3-C4 53°; C2-C3-C4-Cl5 54°; C3-C4-C6-C7 175°; C4-C6-C7-C8 -176° | 0.00 |
| 2 | H15-O1-C2-C3 83°; O1-C2-C3-C4 -70°; C2-C3-C4-Cl5 163°; C3-C4-C6-C7 172°; C4-C6-C7-C8 -93° | 1.35 |
| 3 | H15-O1-C2-C3 -83°; O1-C2-C3-C4 52°; C2-C3-C4-Cl5 52°; C3-C4-C6-C7 65°; C4-C6-C7-C8 175° | 3.04 |
| 4 | H15-O1-C2-C3 -171°; O1-C2-C3-C4 63°; C2-C3-C4-Cl5 65°; C3-C4-C6-C7 70°; C4-C6-C7-C8 177° | 3.75 |
| 5 | H15-O1-C2-C3 58°; O1-C2-C3-C4 -86°; C2-C3-C4-Cl5 60°; C3-C4-C6-C7 180°; C4-C6-C7-C8 -56° | 4.51 |

## COCOC(=O)[C@@H](N)C(=O)O

| conformer | shape | ΔE (kJ/mol) |
| --- | --- | --- |
| 1 | C1-O2-C3-O4 71°; O2-C3-O4-C5 -159°; C3-O4-C5-O6 -10°; O4-C5-C7-N8 158°; C5-C7-N8-H18 21°; hydrogen bond O11-H···N8 1.88 Å | 0.00 |
| 2 | C1-O2-C3-O4 -77°; O2-C3-O4-C5 104°; C3-O4-C5-O6 -7°; O4-C5-C7-N8 154°; C5-C7-N8-H18 -93°; hydrogen bond O11-H···N8 1.89 Å | 4.05 |
| 3 | C1-O2-C3-O4 -71°; O2-C3-O4-C5 -178°; C3-O4-C5-O6 -5°; O4-C5-C7-N8 152°; C5-C7-N8-H18 -91°; hydrogen bond O11-H···N8 1.90 Å | 7.44 |
| 4 | C1-O2-C3-O4 -73°; O2-C3-O4-C5 175°; C3-O4-C5-O6 5°; O4-C5-C7-N8 -54°; C5-C7-N8-H18 36°; hydrogen bond O11-H···N8 1.94 Å | 9.24 |
| 5 | C1-O2-C3-O4 70°; O2-C3-O4-C5 -178°; C3-O4-C5-O6 -1°; O4-C5-C7-N8 -167°; C5-C7-N8-H18 -38° | 10.33 |

## C=C[C@@](O)(c1ccc(B(O)O)c(Cl)c1)[C@@H]1CC[C@@H]2CCC[C@@H]21

| conformer | shape | ΔE (kJ/mol) |
| --- | --- | --- |
| 1 | C1-C2-C3-O4 140°; C2-C3-O4-H26 -57°; C2-C3-C5-C6 56°; C7-C8-B9-O10 1°; C8-B9-O10-H29 -180° | 0.00 |
| 2 | C1-C2-C3-O4 7°; C2-C3-O4-H26 63°; C2-C3-C5-C6 -168°; C7-C8-B9-O10 -180°; C8-B9-O10-H29 0° | 1.59 |
| 3 | C1-C2-C3-O4 141°; C2-C3-O4-H26 55°; C2-C3-C5-C6 -135°; C7-C8-B9-O10 180°; C8-B9-O10-H29 0° | 5.46 |
| 4 | C1-C2-C3-O4 14°; C2-C3-O4-H26 50°; C2-C3-C5-C6 -128°; C7-C8-B9-O10 -152°; C8-B9-O10-H29 -6° | 19.01 |
| 5 | C1-C2-C3-O4 139°; C2-C3-O4-H26 57°; C2-C3-C5-C6 49°; C7-C8-B9-O10 -15°; C8-B9-O10-H29 177° | 36.96 |

## C=C[C@@](O)(c1ccc(B(O)O)c(Cl)c1)[C@@H]1CC[C@H]2CCC[C@@H]21

| conformer | shape | ΔE (kJ/mol) |
| --- | --- | --- |
| 1 | C1-C2-C3-O4 -1°; C2-C3-O4-H26 55°; C2-C3-C5-C6 -126°; C7-C8-B9-O10 1°; C8-B9-O10-H29 -180° | 0.00 |
| 2 | C1-C2-C3-O4 133°; C2-C3-O4-H26 49°; C2-C3-C5-C6 54°; C7-C8-B9-O10 -179°; C8-B9-O10-H29 0° | 1.13 |
| 3 | C1-C2-C3-O4 4°; C2-C3-O4-H26 66°; C2-C3-C5-C6 0°; C7-C8-B9-O10 -149°; C8-B9-O10-H29 -6° | 17.93 |
| 4 | C1-C2-C3-O4 3°; C2-C3-O4-H26 68°; C2-C3-C5-C6 -179°; C7-C8-B9-O10 -175°; C8-B9-O10-H29 179° | 28.98 |
| 5 | C1-C2-C3-O4 5°; C2-C3-O4-H26 171°; C2-C3-C5-C6 -46°; C7-C8-B9-O10 5°; C8-B9-O10-H29 -179° | 31.17 |

## C=C[C@@](O)(c1ccc(B(O)O)c(Cl)c1)[C@H]1CC[C@@H]2CCC[C@@H]21

| conformer | shape | ΔE (kJ/mol) |
| --- | --- | --- |
| 1 | C1-C2-C3-O4 7°; C2-C3-O4-H26 61°; C2-C3-C5-C6 -153°; C7-C8-B9-O10 0°; C8-B9-O10-H29 180° | 0.00 |
| 2 | C1-C2-C3-O4 3°; C2-C3-O4-H26 66°; C2-C3-C5-C6 -170°; C7-C8-B9-O10 -179°; C8-B9-O10-H29 0° | 6.22 |
| 3 | C1-C2-C3-O4 -100°; C2-C3-O4-H26 49°; C2-C3-C5-C6 48°; C7-C8-B9-O10 178°; C8-B9-O10-H29 1° | 7.56 |
| 4 | C1-C2-C3-O4 10°; C2-C3-O4-H26 54°; C2-C3-C5-C6 52°; C7-C8-B9-O10 -173°; C8-B9-O10-H29 179° | 25.96 |
| 5 | C1-C2-C3-O4 -10°; C2-C3-O4-H26 -63°; C2-C3-C5-C6 40°; C7-C8-B9-O10 2°; C8-B9-O10-H29 -180° | 40.37 |

## C=C[C@@](O)(c1ccc(B(O)O)c(Cl)c1)[C@H]1CC[C@@H]2CCC[C@H]21

| conformer | shape | ΔE (kJ/mol) |
| --- | --- | --- |
| 1 | C1-C2-C3-O4 8°; C2-C3-O4-H26 46°; C2-C3-C5-C6 -115°; C7-C8-B9-O10 -179°; C8-B9-O10-H29 0° | 0.00 |
| 2 | C1-C2-C3-O4 138°; C2-C3-O4-H26 -56°; C2-C3-C5-C6 70°; C7-C8-B9-O10 -152°; C8-B9-O10-H29 -6° | 19.19 |
| 3 | C1-C2-C3-O4 -5°; C2-C3-O4-H26 67°; C2-C3-C5-C6 -165°; C7-C8-B9-O10 -148°; C8-B9-O10-H29 -6° | 23.52 |
| 4 | C1-C2-C3-O4 9°; C2-C3-O4-H26 47°; C2-C3-C5-C6 63°; C7-C8-B9-O10 166°; C8-B9-O10-H29 -179° | 27.02 |